Bonds broken and formed (calculated, isolated molecules, 298.15 K, bond dissociation enthalpies in kJ/mol, ±2 kJ/mol):

CC#CC(F)COC + F -> FF + CC#CCCOC; broken F-C in CC#CC(F)COC 419, F-H in F 570; formed F-F in FF 160, C-H in CC#CCCOC 375; ΔH 989 - 535 = 454 kJ/mol

O=[N+]([O-])N1CCOCC1 + Cl -> O=[N+]([O-])N1CCOCC1Cl + [H][H]; broken C-H in O=[N+]([O-])N1CCOCC1 395, Cl-H in Cl 431; formed C-Cl in O=[N+]([O-])N1CCOCC1Cl 332, H-H in [H][H] 435; ΔH 826 - 767 = 59 kJ/mol